# Computed isomers (isolated molecules, 298.15 K)

## C11H15NO4 (±0.011 eV)

| isomer | ΔH relative to the lowest isomer listed (eV) |
| --- | --- |
| COc1ccc(C[C@@H](O)[C@H](O)C(N)=O)cc1 | 0.040 |
| COc1ccc(C[C@@H](O)[C@@H](O)C(N)=O)cc1 | 0.000 |

## C6H11NO2 (±0.008 eV)

| isomer | ΔH relative to the lowest isomer listed (eV) |
| --- | --- |
| N[C@@H](C=O)/C=C\CCO | 0.000 |
| N[C@@H](C=O)/C=C/CCO | 0.042 |

## C13H13N5O5 (±0.04 eV)

| isomer | ΔH relative to the lowest isomer listed (eV) |
| --- | --- |
| CC(=O)N(/C=N/O)c1c(C(=O)O)cc2c(CO)nncc2c1N | 0.000 |
| CCO[C@@](O)(C(=O)O)c1cnccc1[C@H](C#N)Nc1ncno1 | 0.010 |
| COc1cc(/C=N\O)c(C(=O)Nc2cnon2)c(NC(C)=O)c1 | 1.785 |

## C9H21NSi (±0.02 eV)

| isomer | ΔH relative to the lowest isomer listed (eV) |
| --- | --- |
| CC[Si](C)(C)[C@@H]1CCCCN1 | 0.609 |
| C[C@@H]1CCN[C@H]([Si](C)(C)C)C1 | 0.367 |
| C[Si](C)(C)N1CCCCCC1 | 0.000 |
| C[C@@H]1NCCC[C@H]1[Si](C)(C)C | 0.389 |
| C=CCC[C@@H](CN)[Si](C)(C)C | 1.113 |
| C[Si](C)(C)[C@@H]1CCCNCC1 | 0.735 |
| CC(C)[C@@H]1C[C@H]([Si](C)(C)C)N1 | 1.227 |
| C[Si](C)(C)C[C@@H]1CCCCN1 | 0.311 |

## C8H15ClO (±0.009 eV)

| isomer | ΔH relative to the lowest isomer listed (eV) |
| --- | --- |
| COC[C@@H]1CC[C@H](CCl)C1 | 0.000 |
| COC[C@@H]1CC[C@@H](CCl)C1 | 0.009 |

## C16H17N3O4 (±0.04 eV)

| isomer | ΔH relative to the lowest isomer listed (eV) |
| --- | --- |
| COC(=O)c1cccc2nnc(NC(=O)[C@@H]3CCCOC3)cc12 | 0.000 |
| CC(C)[C@@]1(C#N)CC[C@@H](O)[C@@H]1OC(=O)c1ccc2onnc2c1 | 0.861 |
| O=C(O[C@@]1(Oc2nccnn2)CCCCCO1)c1ccccc1 | 0.900 |

## C10H15N (±0.02 eV)

| isomer | ΔH relative to the lowest isomer listed (eV) |
| --- | --- |
| CCc1cccc(C(C)C)n1 | 0.000 |
| Cc1ccc(C(C)(C)C)nc1 | 0.025 |
| CCc1ccc(C(C)C)nc1 | 0.093 |
| Cc1cnccc1C(C)(C)C | 0.313 |
| CCc1ccc(C(C)C)cn1 | 0.109 |
| CCc1cnccc1C(C)C | 0.211 |
| CCc1cc(C(C)C)ccn1 | 0.081 |
| Cc1ccncc1C(C)(C)C | 0.334 |

## C10H11ClN6O3 (±0.04 eV)

| isomer | ΔH relative to the lowest isomer listed (eV) |
| --- | --- |
| CC(=O)N[C@@H]1[C@H](NO)OCN1C#Cc1cc(Cl)nnn1 | 2.221 |
| COc1cc([C@@H](Cl)C[C@H](O)c2nn[nH]c2C=O)nnn1 | 0.000 |